Calculated bond strengths (isolated molecules, 298.15 K, machine-learned potential, ±0.6 kcal/mol)

**CC(=O)Oc1cc(C(N)=O)ccc1N(C)C**

bond: radicals formed, bond dissociation enthalpy (kcal/mol)
C-C: methyl radical ([CH3]) + CN(C)c1ccc(C(N)=O)cc1O[C]=O, 93.3
C-O: acetyl radical (C[C]=O) + CN(C)c1ccc(C(N)=O)cc1[O], 68.8
C-O: CC([O])=O + CN(C)c1[c]cc(C(N)=O)cc1, 97.3
C-C: CC(=O)Oc1c[c]ccc1N(C)C + N[C]=O, 101.9
C-N: CC(=O)Oc1cc([C]=O)ccc1N(C)C + amino radical ([NH2]), 97.7
C-N: CC(=O)Oc1[c]ccc(C(N)=O)c1 + C[N]C, 95.7
C-N: C[N]c1ccc(C(N)=O)cc1OC(C)=O + methyl radical ([CH3]), 69.6
C-H: [CH2]C(=O)Oc1cc(C(N)=O)ccc1N(C)C + hydrogen atom ([H]), 98.9
C-H: CC(=O)Oc1[c]c(C(N)=O)ccc1N(C)C + hydrogen atom ([H]), 112.8
N-H: CC(=O)Oc1cc(C([NH])=O)ccc1N(C)C + hydrogen atom ([H]), 110.0
C-H: CC(=O)Oc1cc(C(N)=O)[c]cc1N(C)C + hydrogen atom ([H]), 111.0
C-H: CC(=O)Oc1cc(C(N)=O)c[c]c1N(C)C + hydrogen atom ([H]), 112.6
C-H: [CH2]N(C)c1ccc(C(N)=O)cc1OC(C)=O + hydrogen atom ([H]), 92.5

**CC(=O)Oc1cc(C=O)ccc1C(C)C**

C-C: methyl radical ([CH3]) + CC(C)c1ccc(C=O)cc1O[C]=O, 94.9
C-O: acetyl radical (C[C]=O) + CC(C)c1ccc(C=O)cc1[O], 75.7
C-O: CC([O])=O + CC(C)c1[c]cc(C=O)cc1, 99.6
C-C: CC(=O)Oc1c[c]ccc1C(C)C + formyl radical ([CH]=O), 99.7
C-C: CC(=O)Oc1[c]ccc(C=O)c1 + isopropyl radical (C[CH]C), 102.7
C-C: C[CH]c1ccc(C=O)cc1OC(C)=O + methyl radical ([CH3]), 75.9
C-H: [CH2]C(=O)Oc1cc(C=O)ccc1C(C)C + hydrogen atom ([H]), 98.5
C-H: CC(=O)Oc1[c]c(C=O)ccc1C(C)C + hydrogen atom ([H]), 115.1
C-H: CC(=O)Oc1cc([C]=O)ccc1C(C)C + hydrogen atom ([H]), 91.0
C-H: CC(=O)Oc1cc(C=O)[c]cc1C(C)C + hydrogen atom ([H]), 113.6
C-H: CC(=O)Oc1cc(C=O)c[c]c1C(C)C + hydrogen atom ([H]), 112.2
C-H: C[C](C)c1ccc(C=O)cc1OC(C)=O + hydrogen atom ([H]), 88.0
C-H: [CH2]C(C)c1ccc(C=O)cc1OC(C)=O + hydrogen atom ([H]), 101.8

**CC(=O)Oc1cc(N(C)C)ccc1C1CC1**

C-C: methyl radical ([CH3]) + CN(C)c1ccc(C2CC2)c(O[C]=O)c1, 93.4
C-O: acetyl radical (C[C]=O) + CN(C)c1ccc(C2CC2)c([O])c1, 72.7
C-O: CC([O])=O + CN(C)c1c[c]c(C2CC2)cc1, 100.2
C-N: CC(=O)Oc1c[c]ccc1C1CC1 + C[N]C, 95.0
C-N: C[N]c1ccc(C2CC2)c(OC(C)=O)c1 + methyl radical ([CH3]), 69.4
C-C: CC(=O)Oc1[c]ccc(N(C)C)c1 + [CH]1CC1, 115.1
C-H: [CH2]C(=O)Oc1cc(N(C)C)ccc1C1CC1 + hydrogen atom ([H]), 98.6
C-H: CC(=O)Oc1[c]c(N(C)C)ccc1C1CC1 + hydrogen atom ([H]), 113.3
C-H: [CH2]N(C)c1ccc(C2CC2)c(OC(C)=O)c1 + hydrogen atom ([H]), 90.2
C-H: CC(=O)Oc1cc(N(C)C)[c]cc1C1CC1 + hydrogen atom ([H]), 111.7
C-H: CC(=O)Oc1cc(N(C)C)c[c]c1C1CC1 + hydrogen atom ([H]), 112.3
C-H: CC(=O)Oc1cc(N(C)C)ccc1[C]1CC1 + hydrogen atom ([H]), 96.6
C-H: CC(=O)Oc1cc(N(C)C)ccc1C1[CH]C1 + hydrogen atom ([H]), 108.5

**CC(=O)Oc1cc(N)ccc1C(C)C**

C-C: methyl radical ([CH3]) + CC(C)c1ccc(N)cc1O[C]=O, 93.9
C-O: acetyl radical (C[C]=O) + CC(C)c1ccc(N)cc1[O], 73.8
C-O: CC([O])=O + CC(C)c1[c]cc(N)cc1, 99.9
C-N: CC(=O)Oc1c[c]ccc1C(C)C + amino radical ([NH2]), 104.3
C-C: CC(=O)Oc1[c]ccc(N)c1 + isopropyl radical (C[CH]C), 103.0
C-C: C[CH]c1ccc(N)cc1OC(C)=O + methyl radical ([CH3]), 76.4
C-H: [CH2]C(=O)Oc1cc(N)ccc1C(C)C + hydrogen atom ([H]), 98.7
C-H: CC(=O)Oc1[c]c(N)ccc1C(C)C + hydrogen atom ([H]), 115.1
N-H: CC(=O)Oc1cc([NH])ccc1C(C)C + hydrogen atom ([H]), 90.3
C-H: CC(=O)Oc1cc(N)[c]cc1C(C)C + hydrogen atom ([H]), 113.5
C-H: CC(=O)Oc1cc(N)c[c]c1C(C)C + hydrogen atom ([H]), 112.0
C-H: C[C](C)c1ccc(N)cc1OC(C)=O + hydrogen atom ([H]), 89.2
C-H: [CH2]C(C)c1ccc(N)cc1OC(C)=O + hydrogen atom ([H]), 101.5

**CC(=O)Oc1cc(S(C)(=O)=O)ccc1C1CC1**

C-C: methyl radical ([CH3]) + CS(=O)(=O)c1ccc(C2CC2)c(O[C]=O)c1, 95.2
C-O: acetyl radical (C[C]=O) + CS(=O)(=O)c1ccc(C2CC2)c([O])c1, 76.2
C-O: CC([O])=O + CS(=O)(=O)c1c[c]c(C2CC2)cc1, 99.8
C-S: CC(=O)Oc1c[c]ccc1C1CC1 + C[S](=O)=O, 83.7
C-S: CC(=O)Oc1cc([S](=O)=O)ccc1C1CC1 + methyl radical ([CH3]), 72.1
C-C: CC(=O)Oc1[c]ccc(S(C)(=O)=O)c1 + [CH]1CC1, 114.9
C-H: [CH2]C(=O)Oc1cc(S(C)(=O)=O)ccc1C1CC1 + hydrogen atom ([H]), 98.9
C-H: CC(=O)Oc1[c]c(S(C)(=O)=O)ccc1C1CC1 + hydrogen atom ([H]), 115.3
C-H: [CH2]S(=O)(=O)c1ccc(C2CC2)c(OC(C)=O)c1 + hydrogen atom ([H]), 104.3
C-H: CC(=O)Oc1cc(S(C)(=O)=O)[c]cc1C1CC1 + hydrogen atom ([H]), 114.9
C-H: CC(=O)Oc1cc(S(C)(=O)=O)c[c]c1C1CC1 + hydrogen atom ([H]), 112.8
C-H: CC(=O)Oc1cc(S(C)(=O)=O)ccc1[C]1CC1 + hydrogen atom ([H]), 97.0
C-H: CC(=O)Oc1cc(S(C)(=O)=O)ccc1C1[CH]C1 + hydrogen atom ([H]), 108.5

**CC(=O)Oc1cc(S)ccc1C#N**

C-C: methyl radical ([CH3]) + N#Cc1ccc(S)cc1O[C]=O, 95.8
C-O: acetyl radical (C[C]=O) + N#Cc1ccc(S)cc1[O], 77.9
C-O: CC([O])=O + N#Cc1[c]cc(S)cc1, 101.1
C-S: CC(=O)Oc1c[c]ccc1C#N + sulfanyl radical ([SH]), 88.2
C-C: CC(=O)Oc1[c]ccc(S)c1 + [C]#N, 134.9
C-H: [CH2]C(=O)Oc1cc(S)ccc1C#N + hydrogen atom ([H]), 99.0
C-H: CC(=O)Oc1[c]c(S)ccc1C#N + hydrogen atom ([H]), 115.4
S-H: CC(=O)Oc1cc([S])ccc1C#N + hydrogen atom ([H]), 82.1
C-H: CC(=O)Oc1cc(S)[c]cc1C#N + hydrogen atom ([H]), 114.1
C-H: CC(=O)Oc1cc(S)c[c]c1C#N + hydrogen atom ([H]), 114.7

**CC(=O)Oc1ccc(-c2ccccc2)c(S)c1**

C-C: methyl radical ([CH3]) + O=[C]Oc1ccc(-c2ccccc2)c(S)c1, 93.1
C-O: acetyl radical (C[C]=O) + [O]c1ccc(-c2ccccc2)c(S)c1, 75.1
C-O: CC([O])=O + Sc1c[c]ccc1-c1ccccc1, 99.9
C-C: CC(=O)Oc1cc[c]c(S)c1 + phenyl radical ([c]1ccccc1), 118.0
C-S: CC(=O)Oc1c[c]c(-c2ccccc2)cc1 + sulfanyl radical ([SH]), 86.9
C-H: [CH2]C(=O)Oc1ccc(-c2ccccc2)c(S)c1 + hydrogen atom ([H]), 98.5
C-H: CC(=O)Oc1[c]cc(-c2ccccc2)c(S)c1 + hydrogen atom ([H]), 114.1
C-H: CC(=O)Oc1c[c]c(-c2ccccc2)c(S)c1 + hydrogen atom ([H]), 113.0
C-H: CC(=O)Oc1ccc(-c2[c]cccc2)c(S)c1 + hydrogen atom ([H]), 112.5
C-H: CC(=O)Oc1ccc(-c2c[c]ccc2)c(S)c1 + hydrogen atom ([H]), 112.7
C-H: CC(=O)Oc1ccc(-c2cc[c]cc2)c(S)c1 + hydrogen atom ([H]), 112.9
S-H: CC(=O)Oc1ccc(-c2ccccc2)c([S])c1 + hydrogen atom ([H]), 81.6
C-H: CC(=O)Oc1[c]c(S)c(-c2ccccc2)cc1 + hydrogen atom ([H]), 114.7

**CC(=O)Oc1ccc(C(C)(C)C)cc1CN**

C-C: methyl radical ([CH3]) + CC(C)(C)c1ccc(O[C]=O)c(CN)c1, 94.3
C-O: acetyl radical (C[C]=O) + CC(C)(C)c1ccc([O])c(CN)c1, 74.0
C-O: CC([O])=O + CC(C)(C)c1cc[c]c(CN)c1, 101.7
C-C: CC(=O)Oc1cc[c]cc1CN + tert-butyl radical (C[C](C)C), 98.9
C-C: C[C](C)c1ccc(OC(C)=O)c(CN)c1 + methyl radical ([CH3]), 76.2
C-C: CC(=O)Oc1[c]cc(C(C)(C)C)cc1 + [CH2]N, 97.8
C-N: [CH2]c1cc(C(C)(C)C)ccc1OC(C)=O + amino radical ([NH2]), 74.7
C-H: [CH2]C(=O)Oc1ccc(C(C)(C)C)cc1CN + hydrogen atom ([H]), 98.5
C-H: CC(=O)Oc1[c]cc(C(C)(C)C)cc1CN + hydrogen atom ([H]), 114.1
C-H: CC(=O)Oc1c[c]c(C(C)(C)C)cc1CN + hydrogen atom ([H]), 111.8
C-H: [CH2]C(C)(C)c1ccc(OC(C)=O)c(CN)c1 + hydrogen atom ([H]), 102.0
C-H: CC(=O)Oc1ccc(C(C)(C)C)[c]c1CN + hydrogen atom ([H]), 111.0
C-H: CC(=O)Oc1ccc(C(C)(C)C)cc1[CH]N + hydrogen atom ([H]), 81.8
N-H: CC(=O)Oc1ccc(C(C)(C)C)cc1C[NH] + hydrogen atom ([H]), 100.5